Conformers, calculated (isolated molecules, atoms numbered as in the SMILES, hydrogens last, machine-learned potential, ±0.4 kJ/mol)

C#C[C@@H]1CC[C@@]2(COc3ccccc3)CCN[C@]12NC(C)=O

conformer,shape,energy above the lowest (kJ/mol)
1,C5-C6-C7-O8 73°; C6-C7-O8-C9 -179°; C7-O8-C9-C10 0°; N17-C18-N19-C20 -59°; C18-N19-C20-C21 178°; hydrogen bond N17-H···O22 2.28 Å,0.0
2,C5-C6-C7-O8 -16°; C6-C7-O8-C9 -169°; C7-O8-C9-C10 174°; N17-C18-N19-C20 -59°; C18-N19-C20-C21 -177°; hydrogen bond N17-H···O22 2.23 Å,14.0
3,C5-C6-C7-O8 -19°; C6-C7-O8-C9 -170°; C7-O8-C9-C10 -8°; N17-C18-N19-C20 -58°; C18-N19-C20-C21 180°; hydrogen bond N17-H···O22 2.23 Å,14.0
4,C5-C6-C7-O8 76°; C6-C7-O8-C9 180°; C7-O8-C9-C10 3°; N17-C18-N19-C20 -67°; C18-N19-C20-C21 165°,17.5
5,C5-C6-C7-O8 73°; C6-C7-O8-C9 180°; C7-O8-C9-C10 -178°; N17-C18-N19-C20 -154°; C18-N19-C20-C21 166°,17.8

C#C[C@@H]1CC[C@]2(COc3ccccc3)CCN[C@@]12NC(C)=O

conformer,shape,energy above the lowest (kJ/mol)
1,C5-C6-C7-O8 -70°; C6-C7-O8-C9 -179°; C7-O8-C9-C10 0°; N17-C18-N19-C20 45°; C18-N19-C20-C21 168°; hydrogen bond N17-H···O22 2.03 Å,0.0
2,C5-C6-C7-O8 -70°; C6-C7-O8-C9 -180°; C7-O8-C9-C10 2°; N17-C18-N19-C20 43°; C18-N19-C20-C21 173°; hydrogen bond N17-H···O22 2.03 Å,0.4
3,C5-C6-C7-O8 39°; C6-C7-O8-C9 -178°; C7-O8-C9-C10 1°; N17-C18-N19-C20 45°; C18-N19-C20-C21 164°; hydrogen bond N17-H···O22 2.03 Å,4.8

C#C[C@@H]1CC[C@]2(COc3ccccc3)CCN[C@]12NC(C)=O

conformer,shape,energy above the lowest (kJ/mol)
1,C5-C6-C7-O8 -177°; C6-C7-O8-C9 -145°; C7-O8-C9-C10 -23°; N17-C18-N19-C20 -175°; C18-N19-C20-C21 179°,0.0
2,C5-C6-C7-O8 60°; C6-C7-O8-C9 -179°; C7-O8-C9-C10 -2°; N17-C18-N19-C20 -31°; C18-N19-C20-C21 -171°; hydrogen bond N17-H···O22 2.01 Å,6.2
3,C5-C6-C7-O8 -173°; C6-C7-O8-C9 -160°; C7-O8-C9-C10 -10°; N17-C18-N19-C20 -172°; C18-N19-C20-C21 -175°,7.0
4,C5-C6-C7-O8 58°; C6-C7-O8-C9 139°; C7-O8-C9-C10 25°; N17-C18-N19-C20 55°; C18-N19-C20-C21 -179°,9.3

CB(C)CC1CCC1

conformer,shape,energy above the lowest (kJ/mol)
1,C1-B2-C4-C5 -6°; B2-C4-C5-C6 -70°,0.0
2,C1-B2-C4-C5 14°; B2-C4-C5-C6 177°,0.0
3,C1-B2-C4-C5 96°; B2-C4-C5-C6 -68°,2.1
4,C1-B2-C4-C5 69°; B2-C4-C5-C6 174°,2.3
5,C1-B2-C4-C5 180°; B2-C4-C5-C6 53°,16.0